Geometry, calculated (gas phase, Å, at the energy minimum):

20
C8H10O2
H 0.474 -1.519 -2.076
O 0.665 -1.611 1.585
H 0.311 3.484 1.854
H 1.172 0.046 -2.506
C -0.930 -0.488 0.114
C -1.637 0.382 1.156
C 1.480 -0.587 -0.435
H -0.460 1.235 -1.101
C -0.247 2.603 1.652
H -2.638 0.636 0.805
C -0.895 1.609 1.443
H -1.527 -1.393 -0.031
H 1.811 0.429 -0.169
H 2.586 -1.896 0.410
C 0.668 -0.506 -1.718
C -0.630 0.166 -1.242
O 2.557 -1.480 -0.460
C 0.433 -0.965 0.592
H -1.747 -0.194 2.076
H -1.448 0.048 -1.949
SMILES: C#CC[C@H]1CC[C@H](O)C1=O